**Calculated conformers (gas phase, atoms numbered as in the SMILES, hydrogens last, machine-learned potential, ±0.1 kcal/mol)**

CCc1nccc(CO)n1:

conformer	shape	ΔE (kcal/mol)
1	C1-C2-C3-N4 -91°; C6-C7-C8-O9 -180°; C7-C8-O9-H20 0°; hydrogen bond O9-H···N10 1.99 Å	0.00
2	C1-C2-C3-N4 -99°; C6-C7-C8-O9 -179°; C7-C8-O9-H20 -1°; hydrogen bond O9-H···N10 1.99 Å	0.00
3	C1-C2-C3-N4 -96°; C6-C7-C8-O9 174°; C7-C8-O9-H20 7°; hydrogen bond O9-H···N10 1.99 Å	0.01
4	C1-C2-C3-N4 -92°; C6-C7-C8-O9 -1°; C7-C8-O9-H20 180°	1.75

COC[N@]1C[C@@H]1c1ccc(C)cc1:

conformer	shape	ΔE (kcal/mol)
1	C1-O2-C3-N4 68°; O2-C3-N4-C5 163°; C5-C6-C7-C8 -142°	0.00
2	C1-O2-C3-N4 -65°; O2-C3-N4-C5 -89°; C5-C6-C7-C8 -152°	0.38
3	C1-O2-C3-N4 144°; O2-C3-N4-C5 15°; C5-C6-C7-C8 -152°	1.27
4	C1-O2-C3-N4 -172°; O2-C3-N4-C5 159°; C5-C6-C7-C8 34°	1.44
5	C1-O2-C3-N4 65°; O2-C3-N4-C5 -107°; C5-C6-C7-C8 -154°	1.63

C=C(/C=C/CCO)CCl:

conformer	shape	ΔE (kcal/mol)
1	C1-C2-C3-C4 180°; C3-C4-C5-C6 -109°; C4-C5-C6-O7 64°; C5-C6-O7-H18 -50°; C1-C2-C8-Cl9 -110°	0.00
2	C1-C2-C3-C4 178°; C3-C4-C5-C6 -125°; C4-C5-C6-O7 -65°; C5-C6-O7-H18 172°; C1-C2-C8-Cl9 108°	1.07
3	C1-C2-C3-C4 179°; C3-C4-C5-C6 -116°; C4-C5-C6-O7 -176°; C5-C6-O7-H18 -179°; C1-C2-C8-Cl9 110°	1.09
4	C1-C2-C3-C4 -178°; C3-C4-C5-C6 -13°; C4-C5-C6-O7 -66°; C5-C6-O7-H18 50°; C1-C2-C8-Cl9 -110°	1.35
5	C1-C2-C3-C4 180°; C3-C4-C5-C6 -112°; C4-C5-C6-O7 -62°; C5-C6-O7-H18 70°; C1-C2-C8-Cl9 -109°	1.56

C=C(/C=C\CCO)CCl:

conformer	shape	ΔE (kcal/mol)
1	C1-C2-C3-C4 -175°; C3-C4-C5-C6 95°; C4-C5-C6-O7 -62°; C5-C6-O7-H18 61°; C1-C2-C8-Cl9 -107°	0.00
2	C1-C2-C3-C4 -51°; C3-C4-C5-C6 -112°; C4-C5-C6-O7 70°; C5-C6-O7-H18 -46°; C1-C2-C8-Cl9 119°	0.29
3	C1-C2-C3-C4 -53°; C3-C4-C5-C6 -114°; C4-C5-C6-O7 64°; C5-C6-O7-H18 -54°; C1-C2-C8-Cl9 -116°	1.16
4	C1-C2-C3-C4 -180°; C3-C4-C5-C6 -109°; C4-C5-C6-O7 178°; C5-C6-O7-H18 -69°; C1-C2-C8-Cl9 -108°	1.66
5	C1-C2-C3-C4 -62°; C3-C4-C5-C6 -118°; C4-C5-C6-O7 -176°; C5-C6-O7-H18 -68°; C1-C2-C8-Cl9 111°	1.76